# Conformers, computed (isolated molecules, atoms numbered as in the SMILES, hydrogens last, ±0.1 kcal/mol)

## C[C@@H](O)[C@H](O)c1ccc(N)cc1

conformer: shape, ΔE (kcal/mol)
1: C1-C2-O3-H17 169°; C1-C2-C4-O5 -175°; C2-C4-O5-H19 -179°; C2-C4-C6-C7 -107°; C8-C9-N10-H22 -27°; hydrogen bond O3-H···O5 2.17 Å, 0.00
2: C1-C2-O3-H17 -176°; C1-C2-C4-O5 -62°; C2-C4-O5-H19 -36°; C2-C4-C6-C7 104°; C8-C9-N10-H22 155°; hydrogen bond O5-H···O3 2.22 Å, 1.09
3: C1-C2-O3-H17 -64°; C1-C2-C4-O5 -176°; C2-C4-O5-H19 43°; C2-C4-C6-C7 77°; C8-C9-N10-H22 156°; hydrogen bond O5-H···O3 2.12 Å, 1.15
4: C1-C2-O3-H17 59°; C1-C2-C4-O5 61°; C2-C4-O5-H19 178°; C2-C4-C6-C7 88°; C8-C9-N10-H22 26°, 2.05
5: C1-C2-O3-H17 77°; C1-C2-C4-O5 -73°; C2-C4-O5-H19 -155°; C2-C4-C6-C7 45°; C8-C9-N10-H22 -157°; hydrogen bond O3-H···O5 2.14 Å, 2.27

## C=CCC(=O)Nc1cccc(C(=O)O)c1

1: C1-C2-C3-C4 110°; C2-C3-C4-O5 148°; C3-C4-N6-C7 -177°; C4-N6-C7-C8 -2°; C10-C11-C12-O13 -180°, 0.00
2: C1-C2-C3-C4 109°; C2-C3-C4-O5 148°; C3-C4-N6-C7 -177°; C4-N6-C7-C8 -2°; C10-C11-C12-O13 1°, 0.34
3: C1-C2-C3-C4 111°; C2-C3-C4-O5 147°; C3-C4-N6-C7 -177°; C4-N6-C7-C8 -179°; C10-C11-C12-O13 0°, 0.88
4: C1-C2-C3-C4 -111°; C2-C3-C4-O5 -148°; C3-C4-N6-C7 177°; C4-N6-C7-C8 179°; C10-C11-C12-O13 -179°, 1.37
5: C1-C2-C3-C4 -124°; C2-C3-C4-O5 -69°; C3-C4-N6-C7 -177°; C4-N6-C7-C8 -3°; C10-C11-C12-O13 0°, 1.59

## C#C[C@@H]1[C@@H](C)CS[C@@H]2CCC[C@@]12Cl

1: C2 on C3 equatorial; C5 on C4 equatorial; C9 on C8 equatorial; C11 on C12 equatorial; Cl13 on C12 axial, 0.00
2: differs in other angles, 6.87

## C#C[C@@H]1[C@@H](C)CS[C@@H]2CCC[C@]12Cl

1: C2 on C3 equatorial; C5 on C4 equatorial; C9 on C8 equatorial; C11 on C12 axial; Cl13 on C12 equatorial, 0.00
2: differs in other angles, 3.90
3: differs in other angles, 6.83

## C#C[C@@H]1[C@@H](C)CS[C@H]2CCC[C@]21Cl

1: C2 on C3 equatorial; C5 on C4 equatorial; C9 on C8 axial; C11 on C12 equatorial; Cl13 on C12 axial, 0.00
2: differs in other angles, 0.48
3: differs in other angles, 1.36
4: C2 on C3 axial; C5 on C4 axial; C9 on C8 equatorial; C11 on C12 axial; Cl13 on C12 equatorial, 2.10
5: differs in other angles, 6.85

## C#C[C@@H]1[C@H](C)CS[C@@H]2CCC[C@@]12Cl

1: C2 on C3 equatorial; C5 on C4 axial; C9 on C8 equatorial; C11 on C12 equatorial; Cl13 on C12 axial, 0.00
2: differs in other angles, 4.08